Computed conformers of C=CO[C@H](Br)/C=C/C(C)(C)C (gas phase, atoms numbered as in the SMILES, hydrogens last, ±0.004 eV):

| conformer | shape | relative energy (eV) |
| --- | --- | --- |
| 1 | C1-C2-O3-C4 6°; C2-O3-C4-Br5 -77°; O3-C4-C6-C7 -129°; C6-C7-C8-C9 -1° | 0.000 |
| 2 | C1-C2-O3-C4 7°; C2-O3-C4-Br5 -78°; O3-C4-C6-C7 1°; C6-C7-C8-C9 1° | 0.010 |
| 3 | C1-C2-O3-C4 173°; C2-O3-C4-Br5 -72°; O3-C4-C6-C7 2°; C6-C7-C8-C9 2° | 0.034 |
| 4 | C1-C2-O3-C4 -169°; C2-O3-C4-Br5 -71°; O3-C4-C6-C7 -128°; C6-C7-C8-C9 1° | 0.034 |
| 5 | C1-C2-O3-C4 159°; C2-O3-C4-Br5 68°; O3-C4-C6-C7 -120°; C6-C7-C8-C9 -121° | 0.084 |